# Electron affinities of radicals, computed (isolated molecules, 298.15 K, ±0.5 kcal/mol)

radical: anion; electron affinity (kcal/mol)
- CO[CH]S(=O)(=O)NCC(C)=O: CO[CH-]S(=O)(=O)NCC(C)=O; 46.9
- COCS(=O)(=O)[N]CC(C)=O: COCS(=O)(=O)[N-]CC(C)=O; 83.2
- COCS(=O)(=O)N[CH]C(C)=O: COCS(=O)(=O)N[CH-]C(C)=O; 51.5
- [CH2]C(=O)CNS(=O)(=O)COC: [CH2-]C(=O)CNS(=O)(=O)COC; 61.5